Computed isomers (gas phase, 298.15 K)

C7H10O2 (±0.19 kcal/mol)

| isomer | enthalpy above the lowest of these (kcal/mol) |
| --- | --- |
| C=C/C=C/[C@H](O)C(C)=O | 0.0 |
| C=C/C=C\[C@H](O)C(C)=O | 1.3 |

C6H4F3NS (±0.5 kcal/mol)

| isomer | enthalpy above the lowest of these (kcal/mol) |
| --- | --- |
| C=Cc1nc(C(F)(F)F)cs1 | 0.0 |
| Fc1cnc(C(F)F)cc1S | 1.7 |
| C=Cc1csc(C(F)(F)F)n1 | 3.5 |

C12H21N3O7S (±0.3 kcal/mol)

| isomer | enthalpy above the lowest of these (kcal/mol) |
| --- | --- |
| COC(=O)N[C@]1(N(C)[C@@H](C(N)=O)S(=O)(=O)CO)CC[C@H](C=O)C1 | 0.0 |
| COC(=O)N[C@]1(N(C)[C@H](C(N)=O)S(=O)(=O)CO)CC[C@H](C=O)C1 | 0.9 |
| COC(=O)N[C@]1(N(C)[C@H](C(N)=O)S(=O)(=O)CO)CC[C@@H](C=O)C1 | 1.0 |
| COC(=O)N[C@]1(N(C)[C@@H](C(N)=O)S(=O)(=O)CO)CC[C@@H](C=O)C1 | 2.9 |

C9H11NO3 (±0.2 kcal/mol)

| isomer | enthalpy above the lowest of these (kcal/mol) |
| --- | --- |
| CC(=O)O[C@H]1C[C@H](C#N)CCC1=O | 0.0 |
| CC(=O)O[C@H]1C[C@@H](C#N)CCC1=O | 0.3 |

C9H7N3O3 (±0.7 kcal/mol)

| isomer | enthalpy above the lowest of these (kcal/mol) |
| --- | --- |
| COC(=O)c1cc(C(N)=O)cc(C#N)n1 | 0.0 |
| O=C(O)c1cncnc1Oc1cc[nH]c1 | 10.8 |
| O=[N+]([O-])c1ccc2nc(CO)ncc2c1 | 64.7 |
| O=[N+]([O-])c1nc2c(c3ncoc13)CCC2 | 73.3 |
| O=[N+]([O-])c1nc(Oc2ccccc2)c[nH]1 | 81.6 |
| C#C[C@H](C)OC(=O)c1cc(C=O)nnn1 | 98.6 |

C13H11NO2S (±0.3 kcal/mol)

| isomer | enthalpy above the lowest of these (kcal/mol) |
| --- | --- |
| C/C(=C\c1cccs1)c1ccc([N+](=O)[O-])cc1 | 0.0 |
| C/C(=C/c1cccs1)c1ccc([N+](=O)[O-])cc1 | 0.3 |

C10H19BrO2S2 (±0.2 kcal/mol)

| isomer | enthalpy above the lowest of these (kcal/mol) |
| --- | --- |
| COC[C@](C)(CSC)[C@H]1C[C@H](Br)[C@@H](O)S1 | 0.0 |
| COC[C@](C)(CSC)[C@@H]1C[C@H](Br)[C@H](O)S1 | 0.9 |
| COC[C@](C)(CSC)[C@@H]1C[C@H](Br)[C@@H](O)S1 | 4.4 |
| COC[C@](C)(CSC)[C@H]1C[C@@H](Br)[C@H](O)S1 | 4.5 |

C12H9ClF7NO2S (±0.3 kcal/mol)

| isomer | enthalpy above the lowest of these (kcal/mol) |
| --- | --- |
| CS(=O)(=O)[C@]1(C(F)(F)F)C[C@@H](C(F)(F)F)c2ccnc(Cl)c2[C@H]1F | 0.0 |
| CS(=O)(=O)[C@]1(C(F)(F)F)C[C@H](C(F)(F)F)c2ccnc(Cl)c2[C@H]1F | 0.9 |
| CS(=O)(=O)[C@]1(C(F)(F)F)C[C@@H](C(F)(F)F)c2ccnc(Cl)c2[C@@H]1F | 0.9 |
| CS(=O)(=O)[C@]1(C(F)(F)F)C[C@H](C(F)(F)F)c2ccnc(Cl)c2[C@@H]1F | 1.8 |